Calculated tautomeric equilibria (isolated molecules, 298.15 K, ±0.5 kcal/mol)

tautomer A                   tautomer B                   ΔH (A to B) (kcal/mol)  ΔG (A to B) (kcal/mol)  B at equilibrium (%)
C=Cc1cccc(C(=O)OCC(=O)O)c1   C=Cc1cccc(C(=O)OC=C(O)O)c1   24.3                    24.5                    <1
N#CCC=CC(=O)CS               N#CC=CCC(=O)CS               -0.6                    -0.4                    68
N#CCC=CC(=O)CS               N#CC=CCC(O)C=S               11.4                    12.5                    <1
N#CCC=CC(=O)CS               N#CC=CC=C(O)CS               2.5                     3.2                     <1
N#CCC=CC(=O)CS               N#CCC=CC(O)C=S               13.8                    14.7                    <1
COc1ccc(C(CCCl)=NO)cc1       COc1ccc(C(CCCl)N=O)cc1       18.1                    17.6                    <1
CC(=O)C(=S)Cc1ccc(F)cc1      C=C(O)C(=S)Cc1ccc(F)cc1      5.4                     6.6                     <1
CC(=O)C(=S)Cc1ccc(F)cc1      C=C(O)C(S)=Cc1ccc(F)cc1      9.1                     9.6                     <1
CC(=O)C(=S)Cc1ccc(F)cc1      CC(=O)C(S)=Cc1ccc(F)cc1      -5.6                    -5.1                    >99
CC(=O)c1oc(S(C)(=O)=O)cc1CO  C=C(O)c1oc(S(C)(=O)=O)cc1CO  12.1                    12.9                    <1
COC(=O)c1nccc(C(C)=O)n1      C=C(O)c1ccnc(C(=O)OC)n1      7.0                     7.8                     <1
CC(=O)Nc1cccc(Br)n1          CC(=O)N=c1cccc(Br)[nH]1      11.3                    11.8                    <1
CC(=O)Nc1cccc(Br)n1          C=C(O)N=c1cccc(Br)[nH]1      36.8                    37.6                    <1
CC(=O)Nc1cccc(Br)n1          CC(O)=Nc1cccc(Br)n1          6.5                     7.3                     <1
CC(=O)Nc1cccc(Br)n1          C=C(O)Nc1cccc(Br)n1          22.1                    22.9                    <1
O=C1CCC(=O)O1                Oc1ccc(O)o1                  36.7                    36.3                    <1
O=C1CCC(=O)O1                O=C1CC=C(O)O1                21.0                    20.9                    <1